**Electron affinities of radicals, computed (isolated molecules, 298.15 K, ±2 kJ/mol)**

radical	anion	electron affinity (kJ/mol)
O=C([CH]C(F)F)ON=C[SiH3]	O=C([CH-]C(F)F)ON=C[SiH3]	278.4